Bond dissociation enthalpy by substituent (calculated, isolated molecules, 298.15 K, from a machine-learned potential, ±0.02 eV)

| substituent | molecule | product | bond dissociation enthalpy (eV) |
| --- | --- | --- | --- |
| aminomethyl | NCCOC(=O)c1cccc(C(F)(F)F)c1 | NCCOC(=O)c1[c]c(C(F)(F)F)ccc1 + [H] | 4.982 |
| hydroxymethyl | O=C(OCCO)c1cccc(C(F)(F)F)c1 | O=C(OCCO)c1[c]c(C(F)(F)F)ccc1 + [H] | 4.983 |
| tert-butyl | CC(C)(C)COC(=O)c1cccc(C(F)(F)F)c1 | CC(C)(C)COC(=O)c1[c]c(C(F)(F)F)ccc1 + [H] | 4.988 |
| amino | NCOC(=O)c1cccc(C(F)(F)F)c1 | NCOC(=O)c1[c]c(C(F)(F)F)ccc1 + [H] | 4.990 |
| vinyl | C=CCOC(=O)c1cccc(C(F)(F)F)c1 | C=CCOC(=O)c1[c]c(C(F)(F)F)ccc1 + [H] | 4.990 |
| carboxy | O=C(O)COC(=O)c1cccc(C(F)(F)F)c1 | O=C(O)COC(=O)c1[c]c(C(F)(F)F)ccc1 + [H] | 4.991 |
| cyclopropyl | O=C(OCC1CC1)c1cccc(C(F)(F)F)c1 | O=C(OCC1CC1)c1[c]c(C(F)(F)F)ccc1 + [H] | 4.994 |
| methyl | CCOC(=O)c1cccc(C(F)(F)F)c1 | CCOC(=O)c1[c]c(C(F)(F)F)ccc1 + [H] | 4.994 |
| methoxy | COCOC(=O)c1cccc(C(F)(F)F)c1 | COCOC(=O)c1[c]c(C(F)(F)F)ccc1 + [H] | 4.995 |
| dimethylamino | CN(C)COC(=O)c1cccc(C(F)(F)F)c1 | CN(C)COC(=O)c1[c]c(C(F)(F)F)ccc1 + [H] | 4.995 |
| bromo | O=C(OCBr)c1cccc(C(F)(F)F)c1 | O=C(OCBr)c1[c]c(C(F)(F)F)ccc1 + [H] | 4.999 |
| nitro | O=C(OC[N+](=O)[O-])c1cccc(C(F)(F)F)c1 | O=C(OC[N+](=O)[O-])c1[c]c(C(F)(F)F)ccc1 + [H] | 5.000 |
| methoxycarbonyl | COC(=O)COC(=O)c1cccc(C(F)(F)F)c1 | COC(=O)COC(=O)c1[c]c(C(F)(F)F)ccc1 + [H] | 5.000 |
| fluoro | O=C(OCF)c1cccc(C(F)(F)F)c1 | O=C(OCF)c1[c]c(C(F)(F)F)ccc1 + [H] | 5.000 |
| mercapto | O=C(OCS)c1cccc(C(F)(F)F)c1 | O=C(OCS)c1[c]c(C(F)(F)F)ccc1 + [H] | 5.002 |
| hydroxy | O=C(OCO)c1cccc(C(F)(F)F)c1 | O=C(OCO)c1[c]c(C(F)(F)F)ccc1 + [H] | 5.004 |
| ethynyl | C#CCOC(=O)c1cccc(C(F)(F)F)c1 | C#CCOC(=O)c1[c]c(C(F)(F)F)ccc1 + [H] | 5.006 |
| chloro | O=C(OCCl)c1cccc(C(F)(F)F)c1 | O=C(OCCl)c1[c]c(C(F)(F)F)ccc1 + [H] | 5.010 |
| acetoxy | CC(=O)OCOC(=O)c1cccc(C(F)(F)F)c1 | CC(=O)OCOC(=O)c1[c]c(C(F)(F)F)ccc1 + [H] | 5.011 |
| acetamido | CC(=O)NCOC(=O)c1cccc(C(F)(F)F)c1 | CC(=O)NCOC(=O)c1[c]c(C(F)(F)F)ccc1 + [H] | 5.014 |

| substituent | molecule | product | bond dissociation enthalpy (eV) |
| --- | --- | --- | --- |
| methylsulfonyl | CS(=O)(=O)NC(B(O)O)C(=O)O | CS(=O)(=O)NC(B(O)O)C([O])=O + [H] | 4.809 |
| acetyl | CC(=O)NC(B(O)O)C(=O)O | CC(=O)NC(B(O)O)C([O])=O + [H] | 4.813 |
| 2-thienyl | O=C(O)C(Nc1cccs1)B(O)O | [O]C(=O)C(Nc1cccs1)B(O)O + [H] | 4.831 |
| fluoro | O=C(O)C(NF)B(O)O | [O]C(=O)C(NF)B(O)O + [H] | 4.837 |
| mercapto | O=C(O)C(NS)B(O)O | [O]C(=O)C(NS)B(O)O + [H] | 4.839 |
| trifluoromethoxy | O=C(O)C(NOC(F)(F)F)B(O)O | [O]C(=O)C(NOC(F)(F)F)B(O)O + [H] | 4.848 |
| formyl | O=CNC(B(O)O)C(=O)O | [O]C(=O)C(NC=O)B(O)O + [H] | 4.885 |
| H | NC(B(O)O)C(=O)O | NC(B(O)O)C([O])=O + [H] | 4.921 |
| dimethylamino | CN(C)NC(B(O)O)C(=O)O | CN(C)NC(B(O)O)C([O])=O + [H] | 5.013 |

| substituent | molecule | product | bond dissociation enthalpy (eV) |
| --- | --- | --- | --- |
| H | COC(=O)Cc1ccc(N)cc1 | CO[C]=O + [CH2]c1ccc(N)cc1 | 3.467 |
| ethynyl | C#CCOC(=O)Cc1ccc(N)cc1 | C#CCO[C]=O + [CH2]c1ccc(N)cc1 | 3.494 |
| trifluoromethyl | Nc1ccc(CC(=O)OCC(F)(F)F)cc1 | [CH2]c1ccc(N)cc1 + O=[C]OCC(F)(F)F | 3.556 |
| formyl | Nc1ccc(CC(=O)OCC=O)cc1 | [CH2]c1ccc(N)cc1 + O=[C]OCC=O | 3.557 |
| dihydroxyboryl | Nc1ccc(CC(=O)OCB(O)O)cc1 | [CH2]c1ccc(N)cc1 + O=[C]OCB(O)O | 3.562 |
| methylsulfinyl | CS(=O)COC(=O)Cc1ccc(N)cc1 | CS(=O)CO[C]=O + [CH2]c1ccc(N)cc1 | 3.586 |